# Effects of one substituent, calculated (isolated molecules, 298.15 K, from a machine-learned potential, ±0.5 kcal/mol)

## Bond dissociation enthalpy

| substituent | molecule | product | bond dissociation enthalpy (kcal/mol) |
| --- | --- | --- | --- |
| methyl | CCOCOCc1ccco1 | CC[O] + [CH2]OCc1ccco1 | 88.9 |
| allyl | C=CCCOCOCc1ccco1 | C=CCC[O] + [CH2]OCc1ccco1 | 89.4 |
| vinyl | C=CCOCOCc1ccco1 | C=CC[O] + [CH2]OCc1ccco1 | 89.8 |
| 2-oxopropyl | CC(=O)CCOCOCc1ccco1 | CC(=O)CC[O] + [CH2]OCc1ccco1 | 90.0 |
| carboxy | O=C(O)COCOCc1ccco1 | [O]CC(=O)O + [CH2]OCc1ccco1 | 90.9 |

| substituent | molecule | product | bond dissociation enthalpy (kcal/mol) |
| --- | --- | --- | --- |
| phenyl | O=C(CCl)Cc1ccccc1 | O=C([CH]c1ccccc1)CCl + [H] | 83.8 |
| methyl | CCC(=O)CCl | C[CH]C(=O)CCl + [H] | 90.6 |
| ethyl | CCCC(=O)CCl | CC[CH]C(=O)CCl + [H] | 91.1 |
| aminomethyl | NCCC(=O)CCl | NC[CH]C(=O)CCl + [H] | 93.0 |
| H | CC(=O)CCl | [CH2]C(=O)CCl + [H] | 95.9 |

## Deprotonation enthalpy

| substituent | molecule | product | deprotonation enthalpy (kcal/mol) |
| --- | --- | --- | --- |
| methylsulfonyl | CS(=O)(=O)CNC(=O)c1cccc(O)c1 | CS(=O)(=O)C[N-]C(=O)c1cccc(O)c1 | 335.4 |
| carbamoyl | NC(=O)CNC(=O)c1cccc(O)c1 | NC(=O)C[N-]C(=O)c1cccc(O)c1 | 339.9 |
| acetamido | CC(=O)NCNC(=O)c1cccc(O)c1 | CC(=O)NC[N-]C(=O)c1cccc(O)c1 | 343.1 |
| amino | NCNC(=O)c1cccc(O)c1 | NC[N-]C(=O)c1cccc(O)c1 | 348.7 |
| cyclopropyl | O=C(NCC1CC1)c1cccc(O)c1 | O=C([N-]CC1CC1)c1cccc(O)c1 | 351.1 |